# Enthalpies of isomers, computed (gas phase, 298.15 K)

## C10H16FN5O2 (±0.8 kcal/mol)

{"isomer": "CNc1c(F)nc(C(N)=O)n1/C(=N\\O)C(C)(C)C", "relative_enthalpy_kcal_per_mol": 0.0}
{"isomer": "N[C@@H]1CCCN[C@@H]1NC(=O)c1c(NO)c[nH]c1F", "relative_enthalpy_kcal_per_mol": 9.2}
{"isomer": "C[C@@H](CF)NN[C@H]1[C@@H]2CN(C=O)[C@@H]2OCN1C#N", "relative_enthalpy_kcal_per_mol": 38.0}

## C7H5F5N6O (±0.3 kcal/mol)

{"isomer": "N#Cc1cnn(CN(/C=N/O)C(F)(F)C(F)(F)F)n1", "relative_enthalpy_kcal_per_mol": 0.0}
{"isomer": "N#Cc1cnn(CN(/C=N\\O)C(F)(F)C(F)(F)F)n1", "relative_enthalpy_kcal_per_mol": 1.5}

## C14H10N2O (±0.3 kcal/mol)

{"isomer": "O/N=C/c1cc2ccc3ccccc3c2cn1", "relative_enthalpy_kcal_per_mol": 0.0}
{"isomer": "O/N=C\\c1cc2ccc3ccccc3c2cn1", "relative_enthalpy_kcal_per_mol": 0.9}

## C7H13N3O2 (±0.5 kcal/mol)

{"isomer": "NCN1CC[C@@H](C(N)=O)CC1=O", "relative_enthalpy_kcal_per_mol": 0.0}
{"isomer": "C=C(C)CNC(=O)[C@@H](N)C(N)=O", "relative_enthalpy_kcal_per_mol": 6.3}
{"isomer": "C=CCNC(=O)[C@@H](N)NC(C)=O", "relative_enthalpy_kcal_per_mol": 13.0}
{"isomer": "CN(C)[C@@H]1C(=O)NC(=O)[C@H]1CN", "relative_enthalpy_kcal_per_mol": 13.8}
{"isomer": "C=C[C@@H](N)C(=O)NCNC(C)=O", "relative_enthalpy_kcal_per_mol": 15.4}
{"isomer": "CC(=O)NN1CC[C@@H](N)CC1=O", "relative_enthalpy_kcal_per_mol": 22.2}
{"isomer": "COC[C@@H](N)C(=O)NCCC#N", "relative_enthalpy_kcal_per_mol": 30.5}
{"isomer": "CC(=O)NNC(=O)NC1CCC1", "relative_enthalpy_kcal_per_mol": 35.9}